Bond strengths, calculated (gas phase, 298.15 K, from a machine-learned potential, ±0.02 eV):

CC(=O)Nc1cccc(NC(=O)CC2CC2)c1

| bond | radicals formed | bond dissociation enthalpy (eV) |
| --- | --- | --- |
| C-C | [CH3] (methyl radical) + O=[C]Nc1cccc(NC(=O)CC2CC2)c1 | 3.809 |
| C-N | C[C]=O (acetyl radical) + [NH]c1cccc(NC(=O)CC2CC2)c1 | 3.638 |
| C-N | CC([NH])=O + O=C(CC1CC1)Nc1c[c]ccc1 | 4.798 |
| C-N | CC(=O)Nc1c[c]ccc1 + [NH]C(=O)CC1CC1 | 4.861 |
| C-N | CC(=O)Nc1cccc([NH])c1 + O=[C]CC1CC1 | 3.696 |
| C-C | CC(=O)Nc1cccc(N[C]=O)c1 + [CH2]C1CC1 | 3.707 |
| C-C | [CH2]C(=O)Nc1cccc(NC(C)=O)c1 + [CH]1CC1 | 4.141 |
| C-H | [CH2]C(=O)Nc1cccc(NC(=O)CC2CC2)c1 + [H] (hydrogen atom) | 4.244 |
| N-H | CC(=O)[N]c1cccc(NC(=O)CC2CC2)c1 + [H] (hydrogen atom) | 4.262 |
| C-H | CC(=O)Nc1[c]ccc(NC(=O)CC2CC2)c1 + [H] (hydrogen atom) | 4.947 |
| C-H | CC(=O)Nc1c[c]cc(NC(=O)CC2CC2)c1 + [H] (hydrogen atom) | 4.888 |
| C-H | CC(=O)Nc1cc[c]c(NC(=O)CC2CC2)c1 + [H] (hydrogen atom) | 4.933 |
| N-H | CC(=O)Nc1cccc([N]C(=O)CC2CC2)c1 + [H] (hydrogen atom) | 4.262 |
| C-H | CC(=O)Nc1cccc(NC(=O)[CH]C2CC2)c1 + [H] (hydrogen atom) | 4.047 |
| C-H | CC(=O)Nc1cccc(NC(=O)C[C]2CC2)c1 + [H] (hydrogen atom) | 4.607 |
| C-H | CC(=O)Nc1cccc(NC(=O)CC2[CH]C2)c1 + [H] (hydrogen atom) | 4.727 |
| C-H | CC(=O)Nc1[c]c(NC(=O)CC2CC2)ccc1 + [H] (hydrogen atom) | 4.913 |

O=CC(C=CB(O)O)C1CCC1

| bond | radicals formed | bond dissociation enthalpy (eV) |
| --- | --- | --- |
| C-C | [CH]=O (formyl radical) + OB(O)C=C[CH]C1CCC1 | 2.923 |
| C-C | O=C[CH]C1CCC1 + [CH]=CB(O)O | 3.877 |
| C-B | [CH]=CC(C=O)C1CCC1 + O[B]O | 5.104 |
| B-O | O=CC(C=C[B]O)C1CCC1 + [OH] (hydroxyl radical) | 6.485 |
| C-C | O=C[CH]C=CB(O)O + [CH]1CCC1 | 3.051 |
| C-H | O=[C]C(C=CB(O)O)C1CCC1 + [H] (hydrogen atom) | 3.929 |
| C-H | O=C[C](C=CB(O)O)C1CCC1 + [H] (hydrogen atom) | 3.475 |
| C-H | O=CC([C]=CB(O)O)C1CCC1 + [H] (hydrogen atom) | 4.630 |
| C-H | O=CC(C=[C]B(O)O)C1CCC1 + [H] (hydrogen atom) | 4.598 |
| O-H | [O]B(O)C=CC(C=O)C1CCC1 + [H] (hydrogen atom) | 5.057 |
| C-H | O=CC(C=CB(O)O)[C]1CCC1 + [H] (hydrogen atom) | 4.340 |
| C-H | O=CC(C=CB(O)O)C1[CH]CC1 + [H] (hydrogen atom) | 4.420 |
| C-H | O=CC(C=CB(O)O)C1C[CH]C1 + [H] (hydrogen atom) | 4.407 |

Oc1ncon1

| bond | radicals formed | bond dissociation enthalpy (eV) |
| --- | --- | --- |
| C-O | [OH] (hydroxyl radical) + [c]1ncon1 | 5.222 |
| O-H | [O]c1ncon1 + [H] (hydrogen atom) | 4.098 |
| C-H | Oc1n[c]on1 + [H] (hydrogen atom) | 5.167 |

CC(=O)OC1CCC1 (acetoxycyclobutane)

| bond | radicals formed | bond dissociation enthalpy (eV) |
| --- | --- | --- |
| C-C | [CH3] (methyl radical) + O=[C]OC1CCC1 | 4.078 |
| C-O | C[C]=O (acetyl radical) + [O]C1CCC1 | 4.264 |
| C-O | CC([O])=O + [CH]1CCC1 | 4.001 |
| C-H | [CH2]C(=O)OC1CCC1 + [H] (hydrogen atom) | 4.268 |
| C-H | CC(=O)O[C]1CCC1 + [H] (hydrogen atom) | 4.318 |
| C-H | CC(=O)OC1[CH]CC1 + [H] (hydrogen atom) | 4.396 |
| C-H | CC(=O)OC1C[CH]C1 + [H] (hydrogen atom) | 4.366 |

C=CC=NCCO

| bond | radicals formed | bond dissociation enthalpy (eV) |
| --- | --- | --- |
| C-C | [CH]=C (vinyl radical) + [CH]=NCCO | 4.542 |
| C-N | C=CC=[N] + [CH2]CO | 3.414 |
| C-C | [CH2]N=CC=C + [CH2]O | 3.095 |
| C-O | [CH2]CN=CC=C + [OH] (hydroxyl radical) | 4.180 |
| C-H | [CH]=CC=NCCO + [H] (hydrogen atom) | 4.850 |
| C-H | C=[C]C=NCCO + [H] (hydrogen atom) | 4.561 |
| C-H | C=C[C]=NCCO + [H] (hydrogen atom) | 4.276 |
| C-H | C=CC=N[CH]CO + [H] (hydrogen atom) | 3.588 |
| C-H | C=CC=NC[CH]O + [H] (hydrogen atom) | 4.118 |
| O-H | C=CC=NCC[O] + [H] (hydrogen atom) | 4.621 |

C=C(CCl)COC=CBr

| bond | radicals formed | bond dissociation enthalpy (eV) |
| --- | --- | --- |
| C-C | C=[C]COC=CBr + [CH2]Cl | 4.280 |
| C-Cl | [CH2]C(=C)COC=CBr + [Cl] (chlorine atom) | 3.093 |
| C-C | C=[C]CCl + [CH2]OC=CBr | 4.221 |
| C-O | [CH2]C(=C)CCl + [O]C=CBr | 2.101 |
| C-O | C=C(C[O])CCl + [CH]=CBr | 4.245 |
| C-Br | [CH]=COCC(=C)CCl + [Br] (bromine atom) | 3.453 |
| C-H | [CH]=C(CCl)COC=CBr + [H] (hydrogen atom) | 4.876 |
| C-H | C=C([CH]Cl)COC=CBr + [H] (hydrogen atom) | 3.738 |
| C-H | C=C([CH]OC=CBr)CCl + [H] (hydrogen atom) | 3.670 |
| C-H | C=C(CCl)CO[C]=CBr + [H] (hydrogen atom) | 4.610 |
| C-H | C=C(CCl)COC=[C]Br + [H] (hydrogen atom) | 4.777 |